# Isomers (calculated, isolated molecules, 298.15 K)

## C7H11F3N2O2 (±0.2 kcal/mol)

isomer: ΔH relative to the lowest isomer listed (kcal/mol)
- CO/C(CC(F)(F)F)=N/CNC(C)=O: 0.0
- CO/C(CC(F)(F)F)=N\CNC(C)=O: 6.6

## C11H18N2O2S (±0.7 kcal/mol)

- CN(C)CNS(=O)(=O)CCc1ccccc1: 0.0
- C[C@@H]1[C@@H](NO)COCC[C@H]1Nc1ccsc1: 43.2

## C20H19NOS (±0.3 kcal/mol)

- C#Cc1cc(C)c2c(C#C[C@@H]3CC[C@@H]4CSCN[C@H]43)coc2c1: 0.0
- C#Cc1cc(C)c2c(C#C[C@@H]3CC[C@H]4CSCN[C@@H]43)coc2c1: 0.3
- C#Cc1cc(C)c2c(C#C[C@@H]3CC[C@@H]4CSCN[C@@H]43)coc2c1: 1.1
- C#Cc1cc(C)c2c(C#C[C@@H]3CC[C@H]4CSCN[C@H]43)coc2c1: 4.2

## C8H12N4O2 (±0.6 kcal/mol)

- CCOc1cc(NC(=O)CN)ncn1: 0.0
- N[C@@H]1Cc2nn[nH]c2CC[C@@H]1C(=O)O: 13.9
- CC(C)c1nnc(NO)cc1C(N)=O: 55.8
- CC(=O)N[C@@H]1[C@@H]2[C@@H](NN)[C@@H]2O[C@H]1C#N: 68.8
- CN[C@H]1C[C@@H](NC(=O)c2cnon2)C1: 81.1
- c1nc(/N=N/[C@@H]2CCNOCC2)co1: 101.6

## C12H18BF2N5O2 (±0.3 kcal/mol)

- NN(c1cnncc1/C=N/C1CCCCC1)C(F)(F)B(O)O: 0.0
- NN(c1cnncc1/C=N\C1CCCCC1)C(F)(F)B(O)O: 1.1

## C9H10O (±0.2 kcal/mol)

- C/C=C\Oc1ccccc1: 0.0
- C/C=C/Oc1ccccc1: 0.6